Bond lengths and angles (computed, isolated molecules, atoms numbered as in the SMILES, hydrogens last):

CC(=O)O[C@@H]1CC[C@@H](C(C)(C)C)[C@H](C(C)=O)C1:

bond	length (Å)
C1-C2	1.500
C2=O3	1.205
C2-O4	1.345
O4-C5	1.442
C5-C6	1.507
C6-C7	1.524
C7-C8	1.537
C8-C9	1.559
C9-C10	1.533
C9-C11	1.531
C9-C12	1.530
C8-C13	1.541
C13-C14	1.523
C14-C15	1.506
C14=O16	1.211
C13-C17	1.541
C17-C5	1.512

angle	value (degrees)
C1-C2-O3	125.2
C1-C2-O4	111.0
O3-C2-O4	123.8
C2-O4-C5	116.0
O4-C5-C6	107.6
O4-C5-C17	110.0
C6-C5-C17	109.8
C5-C6-C7	109.5
C6-C7-C8	113.8
C7-C8-C9	111.4
C7-C8-C13	109.6
C9-C8-C13	114.6
C8-C9-C10	109.3
C8-C9-C11	111.6

CC(=O)O[C@@H]1CC[C@H](F)[C@@H](C(=O)O)C1:

bond	length (Å)
C1-C2	1.499
C2=O3	1.204
C2-O4	1.349
O4-C5	1.445
C5-C6	1.520
C6-C7	1.526
C7-C8	1.511
C8-F9	1.393
C8-C10	1.516
C10-C11	1.507
C11=O12	1.203
C11-O13	1.346
C10-C14	1.535
C14-C5	1.516

angle	value (degrees)
C1-C2-O3	125.6
C1-C2-O4	110.8
O3-C2-O4	123.6
C2-O4-C5	116.0
O4-C5-C6	110.1
O4-C5-C14	106.1
C6-C5-C14	111.6
C5-C6-C7	111.4
C6-C7-C8	110.6
C7-C8-F9	109.1
C7-C8-C10	111.6
F9-C8-C10	108.2
C8-C10-C11	110.1
C8-C10-C14	110.0

CC(=O)O[C@@H]1CC[C@@H](N(C)C)C[C@@H]1C(N)=O:

bond	length (Å)
C1-C2	1.498
C2=O3	1.209
C2-O4	1.340
O4-C5	1.454
C5-C6	1.521
C6-C7	1.525
C7-C8	1.530
C8-N9	1.468
N9-C10	1.456
N9-C11	1.454
C8-C12	1.529
C12-C13	1.527
C13-C14	1.525
C14-N15	1.357
C14=O16	1.219
C13-C5	1.523

angle	value (degrees)
C1-C2-O3	124.7
C1-C2-O4	111.0
O3-C2-O4	124.3
C2-O4-C5	118.3
O4-C5-C6	107.0
O4-C5-C13	108.9
C6-C5-C13	111.1
C5-C6-C7	111.9
C6-C7-C8	111.0
C7-C8-N9	111.5
C7-C8-C12	107.4
N9-C8-C12	111.1
C8-N9-C10	111.5
C8-N9-C11	111.5

CC(=O)O[C@@H]1CC[C@H](N(C)C)C[C@@H]1C(N)=O:

bond	length (Å)
C1-C2	1.498
C2=O3	1.209
C2-O4	1.341
O4-C5	1.451
C5-C6	1.521
C6-C7	1.525
C7-C8	1.524
C8-N9	1.463
N9-C10	1.453
N9-C11	1.452
C8-C12	1.531
C12-C13	1.527
C13-C14	1.529
C14-N15	1.359
C14=O16	1.217
C13-C5	1.523

angle	value (degrees)
C1-C2-O3	124.9
C1-C2-O4	110.9
O3-C2-O4	124.2
C2-O4-C5	118.1
O4-C5-C6	107.3
O4-C5-C13	108.9
C6-C5-C13	111.2
C5-C6-C7	112.4
C6-C7-C8	110.5
C7-C8-N9	111.3
C7-C8-C12	109.9
N9-C8-C12	115.3
C8-N9-C10	114.3
C8-N9-C11	112.1

CC(=O)O[C@@H]1CC[C@H](N(C)C)C[C@H]1C(N)=O:

bond	length (Å)
C1-C2	1.499
C2=O3	1.209
C2-O4	1.343
O4-C5	1.446
C5-C6	1.511
C6-C7	1.523
C7-C8	1.526
C8-N9	1.469
N9-C10	1.456
N9-C11	1.458
C8-C12	1.529
C12-C13	1.527
C13-C14	1.523
C14-N15	1.360
C14=O16	1.216
C13-C5	1.531

angle	value (degrees)
C1-C2-O3	125.2
C1-C2-O4	111.1
O3-C2-O4	123.7
C2-O4-C5	115.0
O4-C5-C6	107.6
O4-C5-C13	109.3
C6-C5-C13	112.0
C5-C6-C7	112.9
C6-C7-C8	111.1
C7-C8-N9	111.1
C7-C8-C12	109.1
N9-C8-C12	109.8
C8-N9-C10	111.5
C8-N9-C11	111.3

CC(=O)O[C@@H]1CC[C@H](S(C)(=O)=O)C[C@@H]1C(C)C:

bond	length (Å)
C1-C2	1.500
C2=O3	1.205
C2-O4	1.346
O4-C5	1.446
C5-C6	1.520
C6-C7	1.525
C7-C8	1.523
C8-S9	1.788
S9-C10	1.769
S9=O11	1.436
S9=O12	1.436
C8-C13	1.529
C13-C14	1.531
C14-C15	1.538
C15-C16	1.527
C15-C17	1.526
C14-C5	1.525

angle	value (degrees)
C1-C2-O3	125.5
C1-C2-O4	110.7
O3-C2-O4	123.8
C2-O4-C5	116.4
O4-C5-C6	109.5
O4-C5-C14	106.6
C6-C5-C14	112.6
C5-C6-C7	112.2
C6-C7-C8	109.6
C7-C8-S9	112.4
C7-C8-C13	111.5
S9-C8-C13	107.4
C8-S9-C10	104.7
C8-S9-O11	108.5